**Computed conformers (gas phase, atoms numbered as in the SMILES, hydrogens last, ±0.1 kcal/mol)**

O=C[C@H]1C=CCC[C@H]1c1ccncc1

conformer: shape, ΔE (kcal/mol)
- 1: O1-C2-C3-C4 11°; C7-C8-C9-C10 -80°, 0.00
- 2: O1-C2-C3-C4 96°; C7-C8-C9-C10 19°, 0.59
- 3: O1-C2-C3-C4 -111°; C7-C8-C9-C10 26°, 0.66
- 4: O1-C2-C3-C4 153°; C7-C8-C9-C10 82°, 1.75

O=C[C@H]1C=CCC[C@@H]1c1ccncc1

- 1: O1-C2-C3-C4 -131°; C7-C8-C9-C10 -98°, 0.00
- 2: O1-C2-C3-C4 -1°; C7-C8-C9-C10 -60°, 0.70
- 3: O1-C2-C3-C4 -5°; C7-C8-C9-C10 -99°, 1.38
- 4: O1-C2-C3-C4 96°; C7-C8-C9-C10 81°, 1.52

CS[C@H]1COC(=O)[C@H]1CC(C)=O

- 1: C1-S2-C3-C4 -53°; C6-C8-C9-C10 -174°; C8-C9-C10-C11 -169°, 0.00
- 2: C1-S2-C3-C4 74°; C6-C8-C9-C10 -177°; C8-C9-C10-C11 -166°, 0.73
- 3: C1-S2-C3-C4 116°; C6-C8-C9-C10 174°; C8-C9-C10-C11 -166°, 1.84
- 4: C1-S2-C3-C4 -53°; C6-C8-C9-C10 -75°; C8-C9-C10-C11 139°, 1.87

Cc1oc(/N=C\c2nnoc2N)c(CC(N)=O)c1C

- 1: O3-C4-N5-C6 -43°; N5-C6-C7-N8 158°; O10-C11-N12-H24 11°; C4-C13-C14-C15 -90°; C13-C14-C15-N16 -163°; hydrogen bond N12-H···O17 1.95 Å, 0.00
- 2: O3-C4-N5-C6 44°; N5-C6-C7-N8 -163°; O10-C11-N12-H24 167°; C4-C13-C14-C15 -82°; C13-C14-C15-N16 70°; hydrogen bond N16-H···N5 2.23 Å, 2.42
- 3: O3-C4-N5-C6 -41°; N5-C6-C7-N8 162°; O10-C11-N12-H24 -12°; C4-C13-C14-C15 -82°; C13-C14-C15-N16 91°, 2.78

CC(C)c1[nH]nc2c(OC(F)(F)F)cc(S)c(O)c12

- 1: C1-C2-C4-N5 105°; C7-C8-O9-C10 97°; C8-O9-C10-F11 -54°; C14-C15-S16-H29 -90°; C15-C17-O18-H30 2°, 0.00
- 2: C1-C2-C4-N5 -118°; C7-C8-O9-C10 98°; C8-O9-C10-F11 67°; C14-C15-S16-H29 -90°; C15-C17-O18-H30 2°, 0.28
- 3: C1-C2-C4-N5 -117°; C7-C8-O9-C10 177°; C8-O9-C10-F11 -60°; C14-C15-S16-H29 -88°; C15-C17-O18-H30 1°, 1.02
- 4: C1-C2-C4-N5 57°; C7-C8-O9-C10 173°; C8-O9-C10-F11 64°; C14-C15-S16-H29 -89°; C15-C17-O18-H30 1°, 1.51